Electron affinities of radicals (calculated, isolated molecules, 298.15 K, machine-learned potential, ±0.6 kcal/mol)

radical	anion	electron affinity (kcal/mol)
CC(C)c1cc([O])cc(C(N)=O)c1	CC(C)c1cc([O-])cc(C(N)=O)c1	59.6
CC(C)c1cc(O)cc(C([NH])=O)c1	CC(C)c1cc(O)cc(C([NH-])=O)c1	71.6